Computed geometry of CS(=O)(=O)[C@@H](N)NC(=O)c1ccccc1, C9H12N2O3S (gas phase, Å, at the energy minimum)

Rotational constants (GHz): 1.356, 0.264, 0.256

27
CS(=O)(=O)[C@@H](N)NC(=O)c1ccccc1 C9H12N2O3S
C -2.0137 0.5111 2.3117
S -1.0522 1.9881 2.3084
O -1.9189 3.1062 2.5537
O 0.1047 1.7873 3.1411
C -0.4187 2.1908 0.6051
N 0.5255 3.2703 0.6162
N 0.2128 0.9841 0.1553
C -0.4793 0.0657 -0.5815
O -1.6826 0.1674 -0.7580
C 0.3153 -1.0693 -1.1350
C -0.2405 -1.7811 -2.1971
C 0.4493 -2.8472 -2.7571
C 1.6917 -3.2172 -2.2501
C 2.2416 -2.5208 -1.1799
C 1.5569 -1.4468 -0.6231
H -1.3610 -0.3405 2.1479
H -2.7695 0.5804 1.5357
H -2.4647 0.4666 3.3007
H -1.2805 2.4139 -0.0210
H 0.0396 4.1554 0.6561
H 1.1125 3.2084 1.4427
H 1.2166 1.0036 0.1073
H -1.2111 -1.4834 -2.5658
H 0.0185 -3.3914 -3.5851
H 2.2261 -4.0506 -2.6831
H 3.1984 -2.8160 -0.7741
H 1.9834 -0.9349 0.2291